# Bond lengths and angles (computed, gas phase, atoms numbered as in the SMILES, hydrogens last)

## CP(C)c1ccnc(COC2CCCOCCC2)n1

bond: length (Å)
C1-P2: 1.835
P2-C3: 1.838
P2-C4: 1.848
C4:C5: 1.387
C5:C6: 1.391
C6:N7: 1.329
N7:C8: 1.341
C8-C9: 1.514
C9-O10: 1.396
O10-C11: 1.434
C11-C12: 1.524
C12-C13: 1.523
C13-C14: 1.518
C14-O15: 1.416
O15-C16: 1.421
C16-C17: 1.518
C17-C18: 1.528
C8:N19: 1.327
N19:C4: 1.344
C18-C11: 1.535

angle: value (degrees)
C1-P2-C3: 98.9
C1-P2-C4: 98.7
C3-P2-C4: 97.1
P2-C4-C5: 120.7
P2-C4-N19: 118.3
C5-C4-N19: 121.0
C4-C5-C6: 117.1
C5-C6-N7: 122.4
C6-N7-C8: 116.1
N7-C8-C9: 114.3
N7-C8-N19: 126.3
C9-C8-N19: 119.3
C8-C9-O10: 114.9
C9-O10-C11: 113.8

## CS(=O)(=O)c1cccc(/C=C\CC(F)(F)F)c1

bond: length (Å)
C1-S2: 1.767
S2=O3: 1.433
S2=O4: 1.433
S2-C5: 1.767
C5:C6: 1.389
C6:C7: 1.391
C7:C8: 1.388
C8:C9: 1.400
C9-C10: 1.473
C10=C11: 1.338
C11-C12: 1.498
C12-C13: 1.508
C13-F14: 1.335
C13-F15: 1.341
C13-F16: 1.340
C9:C17: 1.396
C17:C5: 1.391

angle: value (degrees)
C1-S2-O3: 107.8
C1-S2-O4: 107.7
C1-S2-C5: 103.5
O3-S2-O4: 120.8
O3-S2-C5: 107.9
O4-S2-C5: 107.8
S2-C5-C6: 119.4
S2-C5-C17: 118.7
C6-C5-C17: 121.9
C5-C6-C7: 118.5
C6-C7-C8: 120.1
C7-C8-C9: 121.4
C8-C9-C10: 119.0
C8-C9-C17: 118.4

## C#CC[C@@H]1CC[C@H](Cl)CC1

bond: length (Å)
C1#C2: 1.206
C2-C3: 1.461
C3-C4: 1.531
C4-C5: 1.526
C5-C6: 1.524
C6-C7: 1.520
C7-Cl8: 1.807
C7-C9: 1.520
C9-C10: 1.523
C10-C4: 1.526

angle: value (degrees)
C1-C2-C3: 178.4
C2-C3-C4: 113.0
C3-C4-C5: 110.3
C3-C4-C10: 111.5
C5-C4-C10: 110.2
C4-C5-C6: 111.5
C5-C6-C7: 112.3
C6-C7-Cl8: 109.6
C6-C7-C9: 111.8
Cl8-C7-C9: 109.8
C7-C9-C10: 112.4
C9-C10-C4: 111.5

## C#CC[C@@H]1CC[C@@H](Cl)CC1

bond: length (Å)
C1#C2: 1.206
C2-C3: 1.461
C3-C4: 1.531
C4-C5: 1.526
C5-C6: 1.527
C6-C7: 1.517
C7-Cl8: 1.796
C7-C9: 1.517
C9-C10: 1.526
C10-C4: 1.525

angle: value (degrees)
C1-C2-C3: 178.3
C2-C3-C4: 112.9
C3-C4-C5: 110.4
C3-C4-C10: 111.6
C5-C4-C10: 110.1
C4-C5-C6: 111.6
C5-C6-C7: 110.1
C6-C7-Cl8: 109.8
C6-C7-C9: 111.7
Cl8-C7-C9: 109.9
C7-C9-C10: 110.1
C9-C10-C4: 111.6

## CC(=O)O[C@H](CC#N)CP(C)C

bond: length (Å)
C1-C2: 1.497
C2=O3: 1.205
C2-O4: 1.350
O4-C5: 1.439
C5-C6: 1.529
C6-C7: 1.462
C7#N8: 1.156
C5-C9: 1.515
C9-P10: 1.850
P10-C11: 1.837
P10-C12: 1.833

angle: value (degrees)
C1-C2-O3: 125.8
C1-C2-O4: 110.8
O3-C2-O4: 123.4
C2-O4-C5: 116.1
O4-C5-C6: 109.7
O4-C5-C9: 106.3
C6-C5-C9: 113.7
C5-C6-C7: 111.7
C6-C7-N8: 178.7
C5-C9-P10: 112.9
C9-P10-C11: 99.2
C9-P10-C12: 98.0
C11-P10-C12: 99.4

## FC(F)(F)[C@H]1CC[C@H]2CSN[C@H]2[C@@H]1/C=C\c1ccccc1

bond: length (Å)
F1-C2: 1.338
C2-F3: 1.336
C2-F4: 1.344
C2-C5: 1.519
C5-C6: 1.529
C6-C7: 1.520
C7-C8: 1.523
C8-C9: 1.531
C9-S10: 1.825
S10-N11: 1.731
N11-C12: 1.467
C12-C13: 1.539
C13-C14: 1.502
C14=C15: 1.337
C15-C16: 1.474
C16:C17: 1.396
C17:C18: 1.391
C18:C19: 1.390
C19:C20: 1.392
C20:C21: 1.389
C13-C5: 1.545
C21:C16: 1.398
C12-C8: 1.538

angle: value (degrees)
F1-C2-F3: 107.5
F1-C2-F4: 106.8
F1-C2-C5: 111.9
F3-C2-F4: 106.1
F3-C2-C5: 113.0
F4-C2-C5: 111.2
C2-C5-C6: 109.7
C2-C5-C13: 112.0
C6-C5-C13: 111.5
C5-C6-C7: 110.5
C6-C7-C8: 111.9
C7-C8-C9: 113.5
C7-C8-C12: 113.1
C9-C8-C12: 107.2